## Isomers (calculated, isolated molecules, 298.15 K, from a machine-learned potential, ±1 kJ/mol)

### C13H19N5O2SSi

| isomer | enthalpy above the lowest of these (kJ/mol) |
| --- | --- |
| C[Si](C)(C)OCC/C=C\c1cc[nH]c1C(=O)Nc1nnns1 | 0 |
| C[Si](C)(C)OCC/C=C/c1cc[nH]c1C(=O)Nc1nnns1 | 7 |

### C7H10BrCl2F3N2S2

| isomer | enthalpy above the lowest of these (kJ/mol) |
| --- | --- |
| CN(CBr)[C@]1(C(F)(F)Cl)CS[C@](F)(Cl)N[C@H]1S | 0 |
| CN(CBr)[C@]1(C(F)(F)Cl)CS[C@@](F)(Cl)N[C@@H]1S | 5 |
| CN(CBr)[C@]1(C(F)(F)Cl)CS[C@](F)(Cl)N[C@@H]1S | 8 |

### C6H10OS

| isomer | enthalpy above the lowest of these (kJ/mol) |
| --- | --- |
| C=CCS/C=C/OC | 0 |
| C=CCS/C=C\OC | 8 |

### C7H9F3O2

| isomer | enthalpy above the lowest of these (kJ/mol) |
| --- | --- |
| CC(=O)C/C=C/COC(F)(F)F | 0 |
| CC(=O)C/C=C\COC(F)(F)F | 6 |